Geometry, computed (gas phase, Å, at the energy minimum)

23
C5H13N3OS
H 3.116 -0.000 -2.460
N -1.109 -1.897 2.055
H 0.002 0.637 -2.872
N -0.567 0.690 0.941
H -2.483 -1.253 0.531
H -2.571 1.055 1.280
H 0.515 2.154 -2.643
H 0.312 0.458 1.373
H 3.750 0.526 -0.878
H -0.370 -1.946 1.365
C -0.579 0.859 -0.400
H 3.840 -1.184 -1.343
C 0.807 0.943 -1.061
N 0.759 1.185 -2.479
C -2.194 -1.046 1.566
C -1.788 0.414 1.678
H 1.379 1.743 -0.586
H -1.609 0.666 2.721
O -1.598 0.952 -1.062
S 1.646 -0.630 -0.685
C 3.250 -0.274 -1.418
H -3.069 -1.208 2.195
H -1.438 -2.844 2.181
SMILES: CS[C@@H](N)C(=O)NCCN

31
C11H16N2OS
C -2.035 3.434 0.165
H 0.591 -0.060 2.174
H -0.385 -0.482 -0.637
H 2.138 -3.713 -1.525
H -0.916 -0.220 3.072
C -0.202 1.936 0.615
H 0.835 1.659 0.473
H 3.508 -0.802 -1.391
H 0.209 -2.336 -2.616
H 2.291 -3.230 -3.103
H -3.884 2.951 1.146
H -0.065 3.659 -0.655
H -2.429 4.314 -0.324
H -2.984 0.945 2.261
C 1.053 -2.083 -1.963
C -2.344 1.537 1.617
N -0.276 -1.306 -0.066
C -2.853 2.667 0.990
H -0.496 -2.250 1.735
H -1.950 -1.418 1.173
C 0.544 -2.271 -0.523
S 1.391 -0.347 -2.393
O 0.846 -3.272 0.108
C -0.708 3.067 -0.020
C -1.013 1.156 1.439
C 2.744 -0.044 -1.245
C -0.495 -0.107 2.072
C -0.863 -1.346 1.256
H 2.392 -0.065 -0.214
H 3.145 0.940 -1.472
N 2.212 -2.917 -2.148
SMILES: CS[C@@H](N)C(=O)NCCc1ccccc1

18
C4H9ClN2OS
H 0.608 -2.474 0.347
C 0.378 -1.856 1.211
H -0.228 1.251 1.195
H 1.186 -0.708 -2.264
H -0.647 -1.493 1.158
C 1.343 0.120 -0.431
C -0.088 0.589 -0.712
S 1.550 -0.488 1.272
H 0.512 -2.431 2.124
C -2.026 1.695 0.205
H -2.301 1.828 -0.834
O -0.631 0.373 -1.776
N -0.664 1.321 0.287
N 1.697 -0.876 -1.406
H -2.217 2.586 0.791
H 2.689 -0.883 -1.583
Cl -3.130 0.425 0.865
H 1.970 1.020 -0.451
SMILES: CS[C@@H](N)C(=O)NCCl

26
C6H15N3OS
C 1.013 -3.999 -0.069
H 1.321 0.625 0.643
H 1.942 -1.340 2.974
H 0.298 -3.563 -0.761
N 1.380 -0.793 2.335
H 0.238 3.618 -2.005
H -2.343 2.844 0.417
C 0.729 -1.671 1.376
C -1.857 1.968 -0.008
S 2.039 -2.711 0.661
O -0.852 -1.395 -0.390
H 1.027 1.543 -1.591
H 1.689 -4.663 -0.604
N -0.563 2.350 -0.549
N 0.581 0.331 0.026
H -2.514 1.535 -0.776
H -0.030 -2.337 1.793
C 0.153 1.187 -1.045
C -0.735 3.312 -1.624
H 0.493 -4.561 0.704
C 0.060 -0.893 0.251
H 0.689 -0.293 2.879
H -1.327 2.908 -2.459
H -0.461 0.575 -1.718
H -1.725 1.228 0.779
H -1.246 4.193 -1.240
SMILES: CS[C@@H](N)C(=O)NCN(C)C

24
C5H12N2O3S2
H 0.334 -1.884 -0.636
N 1.146 2.530 0.586
H -0.767 1.294 0.412
H 2.634 1.099 1.224
S -1.962 -1.554 -0.174
H 1.768 3.160 0.097
C 0.753 0.168 1.155
C 0.843 1.039 -2.056
O 1.126 -0.847 1.714
H 1.171 0.856 -3.077
S 2.296 0.705 -1.035
C 1.732 1.199 0.617
N -0.556 0.457 0.932
C -1.577 -0.494 1.227
O -3.036 -2.408 0.240
H -0.737 -3.184 -1.243
C -0.510 -2.528 -0.404
H 1.027 2.883 1.528
O -2.116 -0.702 -1.321
H 0.011 0.378 -1.829
H -0.321 -3.101 0.498
H -1.269 -1.132 2.052
H -2.526 -0.011 1.456
H 0.535 2.076 -1.963
SMILES: CS[C@@H](N)C(=O)NCS(C)(=O)=O

20
C4H9N3O3S
H 1.715 1.089 -1.771
C 0.525 -0.346 -0.006
H 0.519 -2.691 0.509
C -0.359 -0.968 1.074
H 0.833 2.610 -1.442
C -2.637 -0.806 -0.461
H -0.553 -2.875 1.754
C 1.244 1.704 -1.011
H -0.414 1.438 0.260
S -2.033 -0.272 1.149
N 0.291 0.970 -0.287
H 0.086 -0.638 2.022
H -3.703 -0.598 -0.485
N 2.404 2.179 -0.136
N -0.373 -2.396 0.884
O 1.408 -0.981 -0.546
H -2.465 -1.874 -0.566
O 3.247 2.839 -0.716
O 2.408 1.877 1.041
H -2.143 -0.263 -1.264
SMILES: CS[C@@H](N)C(=O)NC[N+](=O)[O-]